Calculated electron affinities of radicals (gas phase, 298.15 K, machine-learned potential, ±1.9 kJ/mol):

radical: anion, electron affinity (kJ/mol)
[O]CC1CCCCS1: [O-]CC1CCCCS1, 203.5
[O]CCc1cn[nH]c1: [O-]CCc1cn[nH]c1, 205.5
CNS(=O)(=O)[CH]S: CNS(=O)(=O)[CH-]S, 209.6
CC(C)(C[S])[N+](=O)[O-]: CC(C)(C[S-])[N+](=O)[O-], 254.3
CNS(=O)(=O)C[S]: CNS(=O)(=O)C[S-], 294.9
OCCC1=C[N]N=C1: OCCc1cn[n-]c1, 303.4
C[N]S(=O)(=O)CS: C[N-]S(=O)(=O)CS, 304.5
[O]c1nc(C=O)cs1: O=Cc1csc([O-])n1, 305.4